**Vibrations of c1cnc2cc3[nH]ncc3nc2c1, C9H6N4, computed (isolated molecules, harmonic)**

Frequencies (harmonic, cm-1): 109, 142, 270, 290, 307, 363, 428, 431, 439, 481, 574, 597, 611, 662, 746, 756, 783, 787, 831, 855, 862, 898, 931, 937, 972, 1002, 1035, 1093, 1130, 1171, 1185, 1251, 1280, 1309, 1342, 1389, 1395, 1413, 1436, 1501, 1530, 1542, 1601, 1652, 1672, 3164, 3199, 3210, 3215, 3267, 3701
Zero-point energy: 369 kJ/mol
Entropy at 298.15 K (vibrations below 60 cm^-1 counted as 60): 380.8 J/(mol K)
Rotational constants (GHz): 2.573, 0.581, 0.474